# Computed bond dissociation enthalpy by substituent (isolated molecules, 298.15 K, ±0.6 kcal/mol)

substituent: molecule; product; bond dissociation enthalpy (kcal/mol)
- methoxy: COc1c[nH]c2cc(C(C)(C)C)ccc12; COc1[c][nH]c2cc(C(C)(C)C)ccc12 + [H]; 114.0
- dimethylamino: CN(C)c1c[nH]c2cc(C(C)(C)C)ccc12; CN(C)c1[c][nH]c2cc(C(C)(C)C)ccc12 + [H]; 109.6
- fluoro: CC(C)(C)c1ccc2c(F)c[nH]c2c1; CC(C)(C)c1ccc2c(F)[c][nH]c2c1 + [H]; 120.7
- hydroxymethyl: CC(C)(C)c1ccc2c(CO)c[nH]c2c1; CC(C)(C)c1ccc2c(CO)[c][nH]c2c1 + [H]; 119.2
- methylthio: CSc1c[nH]c2cc(C(C)(C)C)ccc12; CSc1[c][nH]c2cc(C(C)(C)C)ccc12 + [H]; 116.9
- methylsulfonyl: CC(C)(C)c1ccc2c(S(C)(=O)=O)c[nH]c2c1; CC(C)(C)c1ccc2c(S(C)(=O)=O)[c][nH]c2c1 + [H]; 121.4
- acetamido: CC(=O)Nc1c[nH]c2cc(C(C)(C)C)ccc12; CC(=O)Nc1[c][nH]c2cc(C(C)(C)C)ccc12 + [H]; 116.3
- cyclopropyl: CC(C)(C)c1ccc2c(C3CC3)c[nH]c2c1; CC(C)(C)c1ccc2c(C3CC3)[c][nH]c2c1 + [H]; 119.2
- H: CC(C)(C)c1ccc2cc[nH]c2c1; CC(C)(C)c1ccc2c[c][nH]c2c1 + [H]; 119.1
- vinyl: C=Cc1c[nH]c2cc(C(C)(C)C)ccc12; C=Cc1[c][nH]c2cc(C(C)(C)C)ccc12 + [H]; 119.3
- mercapto: CC(C)(C)c1ccc2c(S)c[nH]c2c1; CC(C)(C)c1ccc2c(S)[c][nH]c2c1 + [H]; 118.3
- nitro: CC(C)(C)c1ccc2c([N+](=O)[O-])c[nH]c2c1; CC(C)(C)c1ccc2c([N+](=O)[O-])[c][nH]c2c1 + [H]; 121.9
- trifluoromethyl: CC(C)(C)c1ccc2c(C(F)(F)F)c[nH]c2c1; CC(C)(C)c1ccc2c(C(F)(F)F)[c][nH]c2c1 + [H]; 120.7
- amino: CC(C)(C)c1ccc2c(N)c[nH]c2c1; CC(C)(C)c1ccc2c(N)[c][nH]c2c1 + [H]; 110.3
- aminomethyl: CC(C)(C)c1ccc2c(CN)c[nH]c2c1; CC(C)(C)c1ccc2c(CN)[c][nH]c2c1 + [H]; 119.1
- acetyl: CC(=O)c1c[nH]c2cc(C(C)(C)C)ccc12; CC(=O)c1[c][nH]c2cc(C(C)(C)C)ccc12 + [H]; 118.7
- methoxycarbonyl: COC(=O)c1c[nH]c2cc(C(C)(C)C)ccc12; COC(=O)c1[c][nH]c2cc(C(C)(C)C)ccc12 + [H]; 120.1
- bromo: CC(C)(C)c1ccc2c(Br)c[nH]c2c1; CC(C)(C)c1ccc2c(Br)[c][nH]c2c1 + [H]; 120.7
- acetoxy: CC(=O)Oc1c[nH]c2cc(C(C)(C)C)ccc12; CC(=O)Oc1[c][nH]c2cc(C(C)(C)C)ccc12 + [H]; 120.0
- ethynyl: C#Cc1c[nH]c2cc(C(C)(C)C)ccc12; C#Cc1[c][nH]c2cc(C(C)(C)C)ccc12 + [H]; 120.1